# Calculated geometry and vibrations of CC[C@@H]1C[C@H](C(F)F)C[C@](OC)(OC(F)(F)F)S1, C10H15F5O2S (isolated molecules, Å, at the energy minimum)

Harmonic vibrations (cm^-1): 40, 56, 59, 64, 76, 82, 102, 104, 135, 154, 188, 196, 218, 247, 255, 265, 289, 318, 345, 351, 386, 408, 469, 475, 506, 524, 558, 564, 614, 634, 660, 679, 748, 774, 804, 850, 883, 898, 938, 943, 990, 1042, 1051, 1054, 1090, 1097, 1105, 1126, 1143, 1166, 1184, 1186, 1200, 1209, 1220, 1228, 1258, 1263, 1286, 1291, 1309, 1332, 1344, 1354, 1384, 1395, 1398, 1422, 1425, 1432, 1474, 1479, 1489, 1495, 1500, 1507, 1512, 1520, 3015, 3027, 3032, 3040, 3048, 3056, 3070, 3078, 3081, 3090, 3115, 3126, 3126, 3141, 3164
Zero-point energy: 670.1 kJ/mol
Entropy at 298.15 K (vibrations below 60 cm^-1 counted as 60): 590.1 J/(mol K)
Rotational constants (GHz): 0.415, 0.316, 0.214

33
C10H15F5O2S
C -3.404 1.803 -0.411
C -1.991 2.282 -0.106
C -1.008 1.158 0.201
C 0.349 1.701 0.626
C 1.333 0.602 1.018
C 2.618 1.223 1.512
F 3.480 0.264 1.942
F 3.247 1.897 0.510
C 1.624 -0.379 -0.116
C 0.355 -1.073 -0.577
O -0.131 -1.779 0.503
C -1.296 -2.569 0.280
O 0.547 -1.930 -1.722
C 1.593 -2.776 -1.779
F 2.741 -2.157 -2.059
F 1.351 -3.638 -2.753
F 1.782 -3.462 -0.651
S -0.841 0.119 -1.281
H -3.435 1.199 -1.316
H -4.075 2.649 -0.547
H -3.790 1.196 0.409
H -1.604 2.875 -0.938
H -2.009 2.940 0.766
H -1.418 0.530 0.997
H 0.764 2.298 -0.188
H 0.197 2.367 1.482
H 0.925 0.044 1.863
H 2.462 1.924 2.333
H 2.326 -1.133 0.239
H 2.063 0.140 -0.966
H -1.084 -3.386 -0.407
H -1.566 -2.968 1.252
H -2.106 -1.960 -0.119